Reaction enthalpies from bond strengths, calculated (isolated molecules, 298.15 K, bond dissociation enthalpies in kJ/mol, machine-learned potential, ±2 kJ/mol)

CC(=O)OC1CCC(=O)C(O)C1 + [H][H] -> O + CC(=O)OC1CCC(=O)CC1; broken O-C in CC(=O)OC1CCC(=O)C(O)C1 375.5, H-H in [H][H] 435.4; formed O-H in O 496.4, C-H in CC(=O)OC1CCC(=O)CC1 383.6; ΔH 810.9 - 880.0 = -69.1 kJ/mol

Cc1cccc(NCC(=O)O)c1 + CCl -> Cc1cccc(C)c1 + O=C(O)CNCl; broken C-N in Cc1cccc(NCC(=O)O)c1 421.0, C-Cl in CCl 349.7; formed C-C in Cc1cccc(C)c1 430.5, N-Cl in O=C(O)CNCl 246.3; ΔH 770.7 - 676.8 = 93.9 kJ/mol